Relaxed molecules, calculated positions (Å). Atoms in no particular order

atom  x (Å)   y (Å)   z (Å)
C1    0.419   0.503   -0.421
C2    2.555   -2.101  0.768
H3    3.239   -2.581  1.424
O4    -1.822  -0.060  0.302
H5    0.120   1.544   2.383
H6    -2.382  0.956   3.358
C7    -1.983  0.722   2.387
O8    2.124   -1.330  -2.919
O9    0.880   0.523   -2.735
C10   0.010   1.115   -1.761
H11   -0.052  -1.518  -0.998
C12   -0.680  1.031   1.878
C13   1.782   -1.574  0.010
H14   1.295   1.022   -0.033
H15   -3.608  -0.361  1.304
C16   0.845   -0.903  -0.871
C17   1.389   -0.648  -2.278
C18   -0.635  0.537   0.617
H19   -1.021  0.866   -2.008
H20   0.149   2.191   -1.801
C21   -2.626  0.064   1.394

Bonds of each atom but hydrogen, with their lengths:
C1: C10 1.529, H14 1.090, C16 1.536, C18 1.480
C2: H3 1.062, C13 1.204
O4: C18 1.366, C21 1.362
C7: H6 1.076, C12 1.433, C21 1.354
O8: C17 1.190
O9: C10 1.434, C17 1.356
C10: C1 1.529, O9 1.434, H19 1.089, H20 1.086
C12: H5 1.076, C7 1.433, C18 1.355
C13: C2 1.204, C16 1.451
C16: C1 1.536, H11 1.095, C13 1.451, C17 1.530
C17: O8 1.190, O9 1.356, C16 1.530
C18: C1 1.480, O4 1.366, C12 1.355
C21: O4 1.362, C7 1.354, H15 1.074

Double bond: O8=C17
Triple bond: C2#C13
Aromatic bonds: O4:C18, O4:C21, C7:C12, C7:C21, C12:C18

SMILES: C#C[C@@H]1C(=O)OC[C@H]1c1ccco1

Atoms in the order of the SMILES: C2, C13, C16, C17, O8, O9, C10, C1, C18, C12, C7, C21, O4

atom  x (Å)   y (Å)   z (Å)
N1    0.577   1.718   -0.454
C2    1.197   -0.712  1.774
C3    -0.956  -0.047  -0.614
C4    1.376   -0.522  0.268
S5    -2.176  1.033   -1.171
H6    1.351   0.227   2.305
H7    1.256   -1.476  -0.244
C8    -1.432  -1.333  -0.533
H9    2.231   1.973   0.866
H10   1.908   -1.441  2.159
C11   1.879   2.273   -0.124
H12   0.191   -1.061  2.003
H13   1.812   3.357   -0.150
H14   -3.347  -2.367  -0.934
C15   -3.315  -0.237  -1.296
H16   2.629   1.965   -0.857
H17   -0.836  -2.169  -0.202
H18   2.385   -0.174  0.052
C19   0.377   0.466   -0.284
C20   -2.792  -1.443  -0.926
H21   -4.316  -0.032  -1.638

Bonds of each atom but hydrogen, with their lengths:
N1: C11 1.453, C19 1.279
C2: C4 1.528, H6 1.090, H10 1.089, H12 1.089
C3: S5 1.722, C8 1.374, C19 1.466
C4: C2 1.528, H7 1.089, H18 1.089, C19 1.510
S5: C3 1.722, C15 1.711
C8: C3 1.374, H17 1.079, C20 1.420
C11: N1 1.453, H9 1.093, H13 1.086, H16 1.093
C15: S5 1.711, C20 1.366, H21 1.077
C19: N1 1.279, C3 1.466, C4 1.510
C20: C8 1.420, H14 1.078, C15 1.366

Double bond: N1=C19
Aromatic bonds: C3:S5, C3:C8, S5:C15, C8:C20, C15:C20

SMILES: CC/C(=N\C)c1cccs1

Atoms in the order of the SMILES: C2, C4, C19, N1, C11, C3, C8, C20, C15, S5

atom  x (Å)   y (Å)   z (Å)
H1    -0.940  -1.681  1.285
H2    2.480   0.613   2.695
H3    -0.624  2.684   -1.673
H4    -1.156  -0.363  -2.241
H5    1.939   1.398   -1.439
H6    -0.679  2.684   0.743
C7    1.627   1.774   -0.465
C8    -2.712  -1.803  -0.723
H9    -3.129  -1.466  -1.670
H10   1.454   2.013   2.272
H11   -0.969  -3.321  0.610
C12   2.314   1.410   1.976
C13   -0.654  -2.295  0.424
H14   3.181   2.071   1.955
N15   -1.263  -1.830  -0.812
H16   -3.072  -1.141  0.074
H17   2.036   2.777   -0.320
H18   -3.075  -2.810  -0.526
H19   0.430   -2.269  0.329
C20   -0.711  -0.614  -1.277
O21   -0.972  0.484   -0.368
O22   2.275   -0.349  0.371
C23   2.102   0.830   0.602
H24   0.369   -0.733  -1.373
Si25  -0.250  1.938   -0.451

Bonds of each atom but hydrogen, with their lengths:
C7: H5 1.090, H17 1.093, C23 1.502, Si25 1.884
C8: H9 1.088, N15 1.452, H16 1.097, H18 1.088
C12: H2 1.086, H10 1.091, H14 1.090, C23 1.506
C13: H1 1.095, H11 1.089, N15 1.454, H19 1.088
N15: C8 1.452, C13 1.454, C20 1.414
C20: H4 1.091, N15 1.414, O21 1.449, H24 1.091
O21: C20 1.449, Si25 1.626
O22: C23 1.214
C23: C7 1.502, C12 1.506, O22 1.214
Si25: H3 1.480, H6 1.472, C7 1.884, O21 1.626

Double bond: O22=C23

SMILES: CC(=O)C[SiH2]OCN(C)C

Atoms in the order of the SMILES: C12, C23, O22, C7, Si25, O21, C20, N15, C8, C13

atom  x (Å)   y (Å)   z (Å)
C1    -1.649  1.486   2.815
C2    -1.218  -0.293  1.099
O3    0.129   -1.241  -2.033
N4    0.572   0.903   -2.553
C5    -2.179  -0.542  -0.067
H6    0.420   0.704   -3.526
H7    -1.817  0.743   3.584
C8    0.238   -0.670  0.786
H9    0.807   -0.593  1.714
H10   1.048   1.748   -2.304
C11   3.217   -0.713  -1.012
C12   -1.349  1.127   1.566
O13   -2.159  -1.873  -0.523
H14   0.284   -1.713  0.469
H15   -1.203  1.906   0.823
H16   -1.738  2.525   3.099
H17   2.815   -1.149  -1.917
H18   -1.969  0.159   -0.884
C19   2.451   -0.047  -0.149
H20   -3.194  -0.337  0.276
H21   4.271   -0.848  -0.821
H22   -1.533  -0.949  1.914
H23   2.895   0.351   0.757
H24   -1.382  -1.964  -1.089
C25   0.963   0.178   -0.268
H26   0.773   1.237   -0.071
C27   0.509   -0.134  -1.682

Bonds of each atom but hydrogen, with their lengths:
C1: H7 1.082, C12 1.334, H16 1.081
C2: C5 1.531, C8 1.536, C12 1.501, H22 1.093
O3: C27 1.222
N4: H6 1.005, H10 1.001, C27 1.356
C5: C2 1.531, O13 1.407, H18 1.097, H20 1.091
C8: C2 1.536, H9 1.091, H14 1.091, C25 1.535
C11: H17 1.082, C19 1.332, H21 1.080
C12: C1 1.334, C2 1.501, H15 1.086
O13: C5 1.407, H24 0.966
C19: C11 1.332, H23 1.085, C25 1.510
C25: C8 1.535, C19 1.510, H26 1.094, C27 1.518
C27: O3 1.222, N4 1.356, C25 1.518

Double bonds: C1=C12, O3=C27, C11=C19

SMILES: C=C[C@@H](CO)C[C@@H](C=C)C(N)=O

Atoms in the order of the SMILES: C1, C12, C2, C5, O13, C8, C25, C19, C11, C27, N4, O3

atom  x (Å)   y (Å)   z (Å)
C1    -0.266  -1.058  -1.638
O2    1.365   0.436   0.519
O3    0.074   -0.405  2.157
H4    -2.438  -0.074  1.484
H5    -1.561  0.604   -1.880
C6    -0.997  0.502   0.185
H7    2.555   -0.951  1.501
H8    0.283   -2.111  -3.077
O9    0.039   -1.187  -2.937
N10   -2.201  -0.238  0.514
N11   -1.418  3.058   0.648
H12   3.370   0.447   0.739
H13   0.128   1.019   -1.603
C14   -1.243  1.933   0.443
C15   0.201   0.104   1.080
H16   -1.982  -1.225  0.439
C17   2.516   0.119   1.319
O18   -0.212  -1.972  -0.853
H19   2.465   0.648   2.267
C20   -0.673  0.348   -1.304

Bonds of each atom but hydrogen, with their lengths:
C1: O9 1.341, O18 1.206, C20 1.501
O2: C15 1.334, C17 1.437
O3: C15 1.198
C6: N10 1.451, C14 1.475, C15 1.547, C20 1.532
O9: C1 1.341, H8 0.966
N10: H4 1.012, C6 1.451, H16 1.014
N11: C14 1.157
C14: C6 1.475, N11 1.157
C15: O2 1.334, O3 1.198, C6 1.547
C17: O2 1.437, H7 1.086, H12 1.083, H19 1.087
O18: C1 1.206
C20: C1 1.501, H5 1.089, C6 1.532, H13 1.087

Double bonds: C1=O18, O3=C15
Triple bond: N11#C14

SMILES: COC(=O)[C@@](N)(C#N)CC(=O)O

Atoms in the order of the SMILES: C17, O2, C15, O3, C6, N10, C14, N11, C20, C1, O18, O9

atom  x (Å)   y (Å)   z (Å)
C1    1.112   -0.053  -2.066
C2    0.996   -1.825  -0.264
C3    -0.860  3.208   -0.150
C4    -1.403  1.927   -0.037
C5    -2.679  1.696   0.722
H6    1.588   -0.068  0.820
F7    0.152   -3.407  3.441
H8    1.495   0.170   -3.056
H9    -3.544  1.781   0.062
C10   0.529   -3.135  -0.134
C11   0.915   -1.599  2.151
C12   -0.753  0.869   -0.665
H13   1.073   -1.029  3.054
H14   -2.697  0.701   1.165
C15   1.316   -1.296  -1.601
H16   1.787   -2.002  -2.275
C17   0.297   3.422   -0.889
H18   0.704   4.420   -0.978
H19   -1.350  4.040   0.340
H20   -1.167  -0.128  -0.588
C21   0.232   -3.677  1.111
H22   -2.799  2.428   1.518
H23   0.385   -3.737  -1.022
C24   0.429   -2.893  2.232
C25   0.930   2.358   -1.519
C26   0.422   1.063   -1.396
H27   1.831   2.524   -2.094
H28   -0.137  -4.686  1.220
C29   1.199   -1.072  0.898

Bonds of each atom but hydrogen, with their lengths:
C1: H8 1.085, C15 1.343, C26 1.473
C2: C10 1.397, C15 1.473, C29 1.399
C3: C4 1.396, C17 1.389, H19 1.083
C4: C3 1.396, C5 1.503, C12 1.391
C5: C4 1.503, H9 1.091, H14 1.089, H22 1.088
F7: C24 1.343
C10: C2 1.397, C21 1.390, H23 1.082
C11: H13 1.079, C24 1.385, C29 1.389
C12: C4 1.391, H20 1.082, C26 1.397
C15: C1 1.343, C2 1.473, H16 1.084
C17: C3 1.389, H18 1.081, C25 1.389
C21: C10 1.390, C24 1.382, H28 1.080
C24: F7 1.343, C11 1.385, C21 1.382
C25: C17 1.389, C26 1.397, H27 1.082
C26: C1 1.473, C12 1.397, C25 1.397
C29: C2 1.399, H6 1.080, C11 1.389

Double bond: C1=C15
Aromatic bonds: C2:C10, C2:C29, C3:C4, C3:C17, C4:C12, C10:C21, C11:C24, C11:C29, C12:C26, C17:C25, C21:C24, C25:C26

SMILES: Cc1cccc(/C=C\c2ccc(F)cc2)c1

Atoms in the order of the SMILES: C5, C4, C3, C17, C25, C26, C1, C15, C2, C29, C11, C24, F7, C21, C10, C12